# Calculated bond dissociation enthalpy by substituent (isolated molecules, 298.15 K, ±0.5 kcal/mol)

substituent,molecule,product,bond dissociation enthalpy (kcal/mol)
H,CNC(=O)CP(C)(C)=O,C[NH] + CP(C)(=O)C[C]=O,101.2
methyl,CCNC(=O)CP(C)(C)=O,CC[NH] + CP(C)(=O)C[C]=O,101.5
vinyl,C=CCNC(=O)CP(C)(C)=O,C=CC[NH] + CP(C)(=O)C[C]=O,101.6
mercapto,CP(C)(=O)CC(=O)NCS,CP(C)(=O)C[C]=O + [NH]CS,102.1
bromo,CP(C)(=O)CC(=O)NCBr,CP(C)(=O)C[C]=O + [NH]CBr,102.2
dimethylamino,CN(C)CNC(=O)CP(C)(C)=O,CN(C)C[NH] + CP(C)(=O)C[C]=O,102.4
nitro,CP(C)(=O)CC(=O)NC[N+](=O)[O-],CP(C)(=O)C[C]=O + [NH]C[N+](=O)[O-],102.7
hydroxymethyl,CP(C)(=O)CC(=O)NCCO,CP(C)(=O)C[C]=O + [NH]CCO,104.2

substituent,molecule,product,bond dissociation enthalpy (kcal/mol)
methyl,COC(=O)C1CCN(C)CC1,COC(=O)C1[CH]CN(C)CC1 + [H],97.8
ethynyl,C#CN1CCC(C(=O)OC)CC1,C#CN1C[CH]C(C(=O)OC)CC1 + [H],100.7
vinyl,C=CN1CCC(C(=O)OC)CC1,C=CN1C[CH]C(C(=O)OC)CC1 + [H],100.7
bromo,COC(=O)C1CCN(Br)CC1,COC(=O)C1[CH]CN(Br)CC1 + [H],100.7
fluoro,COC(=O)C1CCN(F)CC1,COC(=O)C1[CH]CN(F)CC1 + [H],100.8
aminomethyl,COC(=O)C1CCN(CN)CC1,COC(=O)C1[CH]CN(CN)CC1 + [H],100.8
amino,COC(=O)C1CCN(N)CC1,COC(=O)C1[CH]CN(N)CC1 + [H],100.8
H,COC(=O)C1CCNCC1,COC(=O)C1[CH]CNCC1 + [H],100.8
carbamoyl,COC(=O)C1CCN(C(N)=O)CC1,COC(=O)C1[CH]CN(C(N)=O)CC1 + [H],100.8
hydroxy,COC(=O)C1CCN(O)CC1,COC(=O)C1[CH]CN(O)CC1 + [H],100.9
methoxy,COC(=O)C1CCN(OC)CC1,COC(=O)C1[CH]CN(OC)CC1 + [H],100.9
ethyl,CCN1CCC(C(=O)OC)CC1,CCN1C[CH]C(C(=O)OC)CC1 + [H],100.9
acetamido,COC(=O)C1CCN(NC(C)=O)CC1,COC(=O)C1[CH]CN(NC(C)=O)CC1 + [H],101.0
methylsulfonyl,COC(=O)C1CCN(S(C)(=O)=O)CC1,COC(=O)C1[CH]CN(S(C)(=O)=O)CC1 + [H],101.0
cyclopropyl,COC(=O)C1CCN(C2CC2)CC1,COC(=O)C1[CH]CN(C2CC2)CC1 + [H],101.0
nitro,COC(=O)C1CCN([N+](=O)[O-])CC1,COC(=O)C1[CH]CN([N+](=O)[O-])CC1 + [H],101.0
mercapto,COC(=O)C1CCN(S)CC1,COC(=O)C1[CH]CN(S)CC1 + [H],101.0
chloro,COC(=O)C1CCN(Cl)CC1,COC(=O)C1[CH]CN(Cl)CC1 + [H],101.0
acetoxy,COC(=O)C1CCN(OC(C)=O)CC1,COC(=O)C1[CH]CN(OC(C)=O)CC1 + [H],101.0
benzyl,COC(=O)C1CCN(Cc2ccccc2)CC1,COC(=O)C1[CH]CN(Cc2ccccc2)CC1 + [H],101.1
dimethylamino,COC(=O)C1CCN(N(C)C)CC1,COC(=O)C1[CH]CN(N(C)C)CC1 + [H],101.1
tert-butyl,COC(=O)C1CCN(C(C)(C)C)CC1,COC(=O)C1[CH]CN(C(C)(C)C)CC1 + [H],101.1
formyl,COC(=O)C1CCN(C=O)CC1,COC(=O)C1[CH]CN(C=O)CC1 + [H],101.1
methylthio,COC(=O)C1CCN(SC)CC1,COC(=O)C1[CH]CN(SC)CC1 + [H],101.1
methoxycarbonyl,COC(=O)C1CCN(C(=O)OC)CC1,COC(=O)C1[CH]CN(C(=O)OC)CC1 + [H],101.1
carboxy,COC(=O)C1CCN(C(=O)O)CC1,COC(=O)C1[CH]CN(C(=O)O)CC1 + [H],101.2
hydroxymethyl,COC(=O)C1CCN(CO)CC1,COC(=O)C1[CH]CN(CO)CC1 + [H],101.2
acetyl,COC(=O)C1CCN(C(C)=O)CC1,COC(=O)C1[CH]CN(C(C)=O)CC1 + [H],101.2
phenyl,COC(=O)C1CCN(c2ccccc2)CC1,COC(=O)C1[CH]CN(c2ccccc2)CC1 + [H],101.2
isopropyl,COC(=O)C1CCN(C(C)C)CC1,COC(=O)C1[CH]CN(C(C)C)CC1 + [H],101.3
trifluoromethyl,COC(=O)C1CCN(C(F)(F)F)CC1,COC(=O)C1[CH]CN(C(F)(F)F)CC1 + [H],101.4
cyano,COC(=O)C1CCN(C#N)CC1,COC(=O)C1[CH]CN(C#N)CC1 + [H],101.7